Calculated positions (Å), relaxed molecules. Atoms in the order of the SMILES, hydrogens last

# CS(=O)(=O)COS(C)(=O)=O

atom x y z
C1 0.95 -2.32 -0.44
S2 0.29 -1.45 0.94
O3 1.24 -0.44 1.32
O4 -0.21 -2.39 1.89
C5 -1.14 -0.62 0.26
O6 -0.76 0.26 -0.78
S7 -0.92 1.85 -0.58
C8 0.70 2.33 -0.08
O9 -1.17 2.35 -1.88
O10 -1.82 2.06 0.50
H11 1.16 -1.61 -1.24
H12 0.24 -3.08 -0.76
H13 1.87 -2.78 -0.09
H14 -1.62 -0.10 1.09
H15 -1.81 -1.37 -0.15
H16 0.95 1.83 0.84
H17 0.66 3.41 0.04
H18 1.39 2.06 -0.88

# CP(C)C[C@](N)(O)c1ccc(C#N)cc1

atom x y z
C1 -1.19 -1.52 -1.13
P2 -0.32 -0.28 -2.17
C3 -1.63 0.01 -3.43
C4 -0.54 1.27 -1.18
C5 0.63 1.57 -0.24
N6 0.40 2.83 0.40
O7 1.83 1.65 -1.01
C8 0.73 0.49 0.83
C9 -0.26 0.41 1.81
C10 -0.24 -0.60 2.75
C11 0.79 -1.55 2.73
C12 0.81 -2.60 3.70
N13 0.83 -3.45 4.49
C14 1.79 -1.46 1.77
C15 1.76 -0.44 0.83
H16 -0.59 -1.76 -0.25
H17 -1.32 -2.43 -1.71
H18 -2.17 -1.16 -0.81
H19 -2.58 0.28 -2.97
H20 -1.76 -0.89 -4.03
H21 -1.32 0.82 -4.09
H22 -1.48 1.25 -0.62
H23 -0.60 2.09 -1.90
H24 1.16 3.04 1.03
H25 0.38 3.56 -0.30
H26 1.81 0.94 -1.67
H27 -1.05 1.15 1.82
H28 -1.01 -0.67 3.50
H29 2.59 -2.19 1.77
H30 2.55 -0.37 0.09

# O=C(O)CCO/C=C\CO

atom x y z
O1 -0.69 1.86 -0.58
C2 -0.68 1.47 0.56
O3 -1.79 1.09 1.21
C4 0.55 1.35 1.42
C5 0.84 -0.09 1.82
O6 1.08 -0.89 0.67
C7 -0.04 -1.49 0.16
C8 -0.30 -1.55 -1.14
C9 0.50 -0.85 -2.20
O10 -0.30 0.06 -2.94
H11 -2.52 1.16 0.57
H12 0.38 1.94 2.33
H13 1.38 1.76 0.87
H14 1.75 -0.12 2.42
H15 0.01 -0.51 2.40
H16 -0.69 -1.96 0.90
H17 -1.18 -2.09 -1.46
H18 1.36 -0.35 -1.75
H19 0.88 -1.57 -2.92
H20 -0.53 0.78 -2.34

C7=C8 Z: O6 and C9 on the same side